**Electron affinities of radicals, computed (isolated molecules, 298.15 K, from a machine-learned potential, ±2 kJ/mol)**

radical                                      anion                                         electron affinity (kJ/mol)
O=C1OCC[C]1[SiH3]                            O=C1OCC[C-]1[SiH3]                            217
[CH2]S(=O)(=O)C(NC(=O)c1ccccc1)[N+](=O)[O-]  [CH2-]S(=O)(=O)C(NC(=O)c1ccccc1)[N+](=O)[O-]  315
CS(=O)(=O)C([N]C(=O)c1ccccc1)[N+](=O)[O-]    CS(=O)(=O)C([N-]C(=O)c1ccccc1)[N+](=O)[O-]    410
N#C[C](O)C(=O)OCCO                           N#C[C-](O)C(=O)OCCO                           256
N#CC([O])C(=O)OCCO                           N#CC([O-])C(=O)OCCO                           338
N#CC(O)C(=O)OCC[O]                           N#CC(O)C(=O)OCC[O-]                           253
COC1C[CH]C(=O)N1                             COC1C[CH-]C(=O)N1                             148
COC1CCC(=O)[N]1                              COC1CCC(=O)[N-]1                              285
CC(C)(C)COC(=O)[C](O)O                       CC(C)(C)COC(=O)[C-](O)O                       99
CC(C)(C)COC(=O)C([O])O                       CC(C)(C)COC(=O)C([O-])O                       277